## Reaction thermochemistry (computed, isolated molecules, 298.15 K, machine-learned potential, ±2 kJ/mol)

reaction: type; reaction enthalpy (kJ/mol); Gibbs energy of reaction (kJ/mol); log10 K
C#CCCOCC(C)C + C → C#CCCOCCC + CC: exchange of groups with methane; 19; 15; -2.5
O=C(CF)CCF + C → CC(=O)CF + CCF: exchange of groups with methane; 4; -4; 0.8
CC1CCCC1 + ClCl → CC1CCCC1Cl + Cl: chlorination of a saturated carbon; -135; -131; 22.9
C=COCCC(C)=O + BrBr → CC(=O)CCOC(Br)CBr: addition of bromine to the C=C bond; -117; -70; 12.3